Bond strengths, computed (gas phase, 298.15 K, machine-learned potential, ±2 kJ/mol):

**CCC(N)CC(=O)OC**

bond: radicals formed; bond dissociation enthalpy (kJ/mol)
C-C: CC[CH]N + [CH2]C(=O)OC; 338.8
C-C: ethyl radical ([CH2]C) + COC(=O)C[CH]N; 343.6
C-N: CC[CH]CC(=O)OC + amino radical ([NH2]); 366.0
C-O: CCC(N)CC([O])=O + methyl radical ([CH3]); 369.1
C-C: methyl radical ([CH3]) + [CH2]C(N)CC(=O)OC; 376.7
C-H: CC[C](N)CC(=O)OC + hydrogen atom ([H]); 382.5
C-C: [CH2]C(N)CC + CO[C]=O; 399.6
C-H: CCC(N)[CH]C(=O)OC + hydrogen atom ([H]); 401.8
C-H: C[CH]C(N)CC(=O)OC + hydrogen atom ([H]); 415.0
C-H: [CH2]OC(=O)CC(N)CC + hydrogen atom ([H]); 416.0
C-O: CCC(N)C[C]=O + methoxy radical (C[O]); 421.4
C-H: [CH2]CC(N)CC(=O)OC + hydrogen atom ([H]); 421.7
N-H: CCC([NH])CC(=O)OC + hydrogen atom ([H]); 422.7

**CCCOC(=O)CCl**

C-Cl: [CH2]C(=O)OCCC + chlorine atom ([Cl]); 319.9
C-C: CCCO[C]=O + [CH2]Cl; 365.1
C-C: ethyl radical ([CH2]C) + [CH2]OC(=O)CCl; 375.3
C-O: [CH2]CC + [O]C(=O)CCl; 379.1
C-C: methyl radical ([CH3]) + [CH2]COC(=O)CCl; 379.6
C-H: CCCOC(=O)[CH]Cl + hydrogen atom ([H]); 382.8
C-O: CCC[O] + O=[C]CCl; 411.9
C-H: CC[CH]OC(=O)CCl + hydrogen atom ([H]); 412.1
C-H: C[CH]COC(=O)CCl + hydrogen atom ([H]); 415.4
C-H: [CH2]CCOC(=O)CCl + hydrogen atom ([H]); 425.8

**Sc1c[nH]c(C2CC2)n1**

S-H: [S]c1c[nH]c(C2CC2)n1 + hydrogen atom ([H]); 322.0
N-H: SC1=C[N]C(C2CC2)=N1 + hydrogen atom ([H]); 352.2
C-S: sulfanyl radical ([SH]) + [c]1c[nH]c(C2CC2)n1; 387.0
C-H: Sc1c[nH]c([C]2CC2)n1 + hydrogen atom ([H]); 416.7
C-H: Sc1c[nH]c(C2[CH]C2)n1 + hydrogen atom ([H]); 455.4
C-C: Sc1c[nH][c]n1 + [CH]1CC1; 501.4
C-H: Sc1[c][nH]c(C2CC2)n1 + hydrogen atom ([H]); 507.3

**C1CNCCSC1**

C-H: [CH]1CSCCCN1 + hydrogen atom ([H]); 364.7
C-H: [CH]1CNCCCS1 + hydrogen atom ([H]); 375.2
C-H: [CH]1CCNCCS1 + hydrogen atom ([H]); 376.4
C-H: [CH]1CCSCCN1 + hydrogen atom ([H]); 382.7
N-H: C1C[N]CCSC1 + hydrogen atom ([H]); 390.4
C-H: [CH]1CNCCSC1 + hydrogen atom ([H]); 399.3

**Cc1c[nH]c(=O)nc1N**

C-H: [CH2]c1c[nH]c(=O)nc1N + hydrogen atom ([H]); 376.0
N-H: CC1=C[N]C(=O)N=C1N + hydrogen atom ([H]); 417.7
C-N: Cc1[c]nc(=O)[nH]c1 + amino radical ([NH2]); 446.7
C-C: methyl radical ([CH3]) + Nc1[c]c[nH]c(=O)n1; 447.6
N-H: Cc1c[nH]c(=O)nc1[NH] + hydrogen atom ([H]); 462.3
C-H: Cc1[c][nH]c(=O)nc1N + hydrogen atom ([H]); 469.8

**CC(C)(C)CC=Cc1cccc(CN)c1**

C-C: tert-butyl radical (C[C](C)C) + [CH2]C=Cc1cccc(CN)c1; 284.0
C-N: [CH2]c1cccc(C=CCC(C)(C)C)c1 + amino radical ([NH2]); 305.5
C-H: CC(C)(C)CC=Cc1cccc([CH]N)c1 + hydrogen atom ([H]); 334.9
C-H: CC(C)(C)[CH]C=Cc1cccc(CN)c1 + hydrogen atom ([H]); 338.4
C-C: methyl radical ([CH3]) + C[C](C)CC=Cc1cccc(CN)c1; 366.3
C-C: CC(C)(C)CC=Cc1c[c]ccc1 + [CH2]N; 397.4
N-H: CC(C)(C)CC=Cc1cccc(C[NH])c1 + hydrogen atom ([H]); 419.8
C-C: [CH2]C(C)(C)C + [CH]=Cc1cccc(CN)c1; 429.1
C-H: [CH2]C(C)(C)CC=Cc1cccc(CN)c1 + hydrogen atom ([H]); 429.2
C-H: CC(C)(C)CC=[C]c1cccc(CN)c1 + hydrogen atom ([H]); 434.2
C-H: CC(C)(C)C[C]=Cc1cccc(CN)c1 + hydrogen atom ([H]); 448.2
C-H: CC(C)(C)CC=Cc1[c]c(CN)ccc1 + hydrogen atom ([H]); 467.5
C-H: CC(C)(C)CC=Cc1[c]ccc(CN)c1 + hydrogen atom ([H]); 469.4
C-H: CC(C)(C)CC=Cc1c[c]cc(CN)c1 + hydrogen atom ([H]); 470.0
C-H: CC(C)(C)CC=Cc1cc[c]c(CN)c1 + hydrogen atom ([H]); 471.7
C-C: [CH]=CCC(C)(C)C + NCc1c[c]ccc1; 488.6